Relaxed molecules, calculated positions (Å). Atoms in no particular order

{"atoms": ["H", "H", "H", "Si", "H", "C", "C", "C", "H", "H", "H", "H", "C", "H", "H", "H", "C", "H", "H", "H", "H", "N", "O"],
 "positions": [[3.037, -0.991, -1.145], [2.686, 0.699, -0.832], [-2.215, -1.045, 1.493], [1.505, -0.804, 0.723], [0.739, -1.229, -2.19], [2.226, -0.288, -0.925], [-1.918, 1.495, 0.714], [1.252, -0.262, -2.105], [-1.212, -1.724, 0.197], [-0.203, 0.069, 2.32], [1.806, -0.113, -3.03], [-2.674, -0.819, -0.209], [-1.831, -0.874, 0.476], [-2.76, 1.52, 0.024], [-2.305, 1.435, 1.741], [0.521, 1.329, 1.333], [0.099, 0.321, 1.291], [-0.249, 0.647, -1.253], [2.542, -0.733, 1.776], [1.039, -2.207, 0.634], [-1.352, 2.418, 0.607], [-1.062, 0.36, 0.394], [0.325, 0.797, -2.03]]}

SMILES: CN(C)C[SiH2]CCO

---

{"atoms": ["O", "C", "H", "H", "O", "H", "C", "C", "H", "H", "H", "N", "H", "C"],
 "positions": [[1.489, 0.931, -0.921], [-1.15, -0.224, 0.954], [-0.416, -1.455, -1.886], [1.299, 1.523, 1.058], [0.664, 1.223, 1.724], [0.825, -1.954, -0.738], [0.56, 0.149, -0.85], [0.565, -1.208, -1.49], [-1.205, 2.0, 1.209], [-2.221, -0.366, 0.957], [1.314, -1.231, -2.275], [-0.615, 0.498, -0.198], [-0.549, -1.025, 1.361], [-0.559, 1.139, 1.093]]}

SMILES: CC(=O)N1C[C@H]1O

---

{"atoms": ["C", "C", "C", "H", "O", "H", "H", "H", "H", "H", "B", "H", "H", "C", "H", "C", "C", "C", "C", "H", "H", "C", "O", "H", "H"],
 "positions": [[-3.002, 2.939, -2.228], [-1.747, 1.276, -1.108], [-0.613, 2.087, -1.068], [0.782, -4.343, 2.056], [1.215, -2.464, 1.445], [-4.014, 3.041, -2.602], [-2.609, -0.611, -0.602], [2.851, 0.624, 0.704], [1.97, -3.496, 3.074], [3.129, -1.946, 0.85], [1.932, -0.144, 0.719], [2.451, -4.124, 1.484], [1.42, 2.227, -0.44], [1.632, -3.666, 2.046], [2.649, -1.317, 2.402], [0.54, 1.597, -0.47], [-0.557, -0.477, 0.034], [-1.713, -0.008, -0.554], [2.266, -1.519, 1.387], [-0.536, -1.469, 0.459], [-2.81, 3.708, -1.479], [0.611, 0.314, 0.094], [-2.926, 1.644, -1.661], [-2.295, 3.049, -3.052], [-0.622, 3.08, -1.49]]}

SMILES: COCBc1ccc(OC)cc1

---

{"atoms": ["H", "C", "H", "H", "H", "C", "H", "C", "C", "C", "C", "H", "C", "H", "H", "H", "H", "H", "H"],
 "positions": [[-1.144, 0.452, -0.381], [-0.888, -0.107, -1.283], [-2.937, -0.231, -1.992], [-1.864, -1.449, -2.676], [1.819, 0.498, -1.212], [1.065, 0.943, 1.871], [-0.251, 1.832, 3.259], [0.298, -1.011, -0.985], [1.523, -0.25, -0.473], [-2.099, -0.89, -1.77], [1.283, 0.412, 0.81], [2.365, -0.936, -0.367], [0.805, 1.587, 3.157], [-2.427, -1.605, -1.016], [1.082, 0.931, 3.98], [1.377, 2.508, 3.25], [-0.597, 0.63, -2.034], [0.58, -1.553, -1.892], [0.009, -1.761, -0.245]]}

SMILES: CC#CCCCC

---

{"atoms": ["H", "C", "C", "F", "H", "H", "H", "C", "H", "H", "C", "H", "C", "C", "H", "C", "C", "H", "C", "C", "C", "O", "O", "H", "H"],
 "positions": [[-0.908, 1.069, 4.456], [-1.185, -2.51, -0.678], [-0.069, -1.695, -2.668], [-0.737, -3.937, -2.485], [0.315, -1.899, -3.657], [1.761, 1.237, -0.373], [1.249, -0.625, 1.212], [1.345, 0.403, 1.56], [0.691, 2.805, 1.684], [-0.196, 2.971, -0.814], [-0.661, -2.712, -1.941], [-1.516, -1.053, 0.858], [-1.104, -1.235, -0.127], [0.469, 0.626, 2.71], [-1.649, -3.33, -0.151], [0.007, -0.429, -2.101], [1.024, 1.368, 0.42], [-1.109, 1.264, 0.608], [-0.504, -0.19, -0.825], [-0.267, 0.877, 3.632], [-0.365, 1.166, -0.193], [1.154, 2.72, 0.842], [-0.57, 2.161, -1.177], [0.446, 0.388, -2.654], [2.38, 0.559, 1.864]]}

SMILES: C#CC[C@H](O)[C@@H](O)c1ccc(F)cc1

---

{"atoms": ["C", "H", "H", "H", "C", "H", "C", "H", "C", "C", "H", "H", "O", "C", "H", "H", "H", "H", "C", "C", "C", "C", "C", "C", "H", "C", "C", "H", "H", "H", "H"],
 "positions": [[-3.281, -1.935, 0.255], [2.337, 1.361, 2.372], [0.027, -1.168, 0.329], [-4.762, -0.784, -0.789], [3.302, 2.244, 0.609], [1.104, 2.309, -1.106], [-1.924, -2.018, 0.557], [-4.612, -3.583, -0.103], [0.957, 1.29, 0.806], [-3.713, -0.866, -0.532], [-1.561, -2.848, 1.149], [4.68, -0.504, -1.035], [5.277, 0.949, 0.955], [0.53, 1.577, -0.552], [-3.787, -3.646, 1.453], [2.971, 2.739, -0.304], [2.974, 0.03, -0.985], [-3.177, 0.909, -1.602], [-0.552, 1.059, -1.17], [-1.46, 0.024, -0.663], [-2.82, 0.09, -0.991], [4.015, 0.352, -0.98], [-1.025, -1.059, 0.105], [4.31, 1.158, 0.258], [3.805, 2.967, 1.249], [2.149, 1.616, 1.336], [-4.252, -2.978, 0.73], [4.162, 0.985, -1.856], [-5.12, -2.519, 1.201], [0.24, 0.796, 1.449], [-0.8, 1.454, -2.148]]}

SMILES: CC(=O)C/C=C\C=C/c1ccc(C)cc1

---

{"atoms": ["H", "Si", "F", "H", "H", "S", "C", "H", "F", "F", "H", "C"],
 "positions": [[-0.775, 1.26, -2.213], [-0.827, 0.805, -0.815], [-0.462, -2.014, 0.721], [0.687, -1.06, -1.37], [1.554, 0.222, -0.525], [-0.687, 2.58, 0.342], [0.631, -0.356, -0.539], [-0.735, 1.939, 1.518], [1.678, -1.899, 0.904], [0.441, -0.389, 1.812], [-2.079, 0.077, -0.556], [0.574, -1.165, 0.721]]}

SMILES: FC(F)(F)C[SiH2]S

---

{"atoms": ["C", "H", "C", "C", "B", "O", "H", "H", "C", "H", "O", "C", "H", "C", "H", "N", "H", "H", "C", "H", "H", "C", "H", "H", "C"],
 "positions": [[-2.906, -1.671, -0.431], [1.688, -1.59, -0.869], [1.864, 0.266, -0.443], [-2.474, -0.483, -1.01], [2.121, 1.699, -1.075], [2.3, 1.796, -2.412], [-1.146, 1.193, -0.854], [2.325, 3.599, -0.77], [-1.337, -1.347, 1.368], [-0.899, -1.685, 2.299], [2.154, 2.796, -0.273], [-2.335, -2.102, 0.762], [2.239, 0.905, -2.783], [0.223, 0.624, 1.433], [0.157, 1.677, 1.157], [1.868, -0.684, -1.305], [-3.683, -2.255, -0.903], [-2.67, -3.021, 1.222], [-0.894, -0.154, 0.796], [0.138, 0.569, 2.519], [1.678, -0.973, 1.285], [1.608, 0.085, 1.027], [2.37, 0.628, 1.59], [-2.914, -0.14, -1.936], [-1.476, 0.268, -0.398]]}

SMILES: N=C(CCc1ccccc1)B(O)O